Distorted molecules, calculated positions (Å) and forces (eV/Å, ±0.009). Atoms in the order of the SMILES, hydrogens last

# CC(C)(C)C(O)(O)Cc1ccco1

Energy above the relaxed shape: 0.716 eV

29
positions, forces
C 0.925 2.364 0.356 -2.431 1.242 -1.072
C 1.476 1.031 0.045 -0.623 -1.761 -1.037
C 1.968 0.982 -1.379 -0.019 0.097 -2.269
C 2.606 0.720 0.958 1.584 3.663 -0.242
C 0.419 -0.093 0.237 -1.569 0.836 0.875
O -0.028 -0.076 1.635 0.565 -0.431 -1.063
O 1.023 -1.284 -0.098 -0.567 -1.427 0.057
C -0.911 0.107 -0.561 1.458 2.021 -0.366
C -1.904 -0.900 -0.328 -2.713 -1.709 1.167
C -3.168 -0.907 0.260 1.235 1.396 -0.345
C -3.645 -2.254 0.154 -0.842 1.252 0.817
C -2.705 -2.979 -0.433 1.159 1.420 -0.002
O -1.614 -2.189 -0.724 -0.055 -0.016 -0.272
H 1.659 3.134 0.347 0.834 0.460 0.067
H 0.427 2.364 1.311 -0.103 0.044 0.407
H 0.145 2.713 -0.413 1.043 -0.624 0.974
H 2.422 0.025 -1.707 -0.249 0.442 0.587
H 2.709 1.764 -1.571 0.082 -0.038 0.269
H 1.179 1.198 -2.156 0.448 -0.211 0.968
H 2.375 0.914 1.970 -0.427 0.065 1.216
H 3.419 1.484 0.723 -0.754 -0.911 0.282
H 3.035 -0.199 0.859 0.886 -2.578 -0.428
H 0.721 -0.435 2.124 -0.157 0.042 0.079
H 0.336 -1.998 -0.159 0.805 1.031 0.097
H -0.645 0.142 -1.634 -0.128 -0.005 0.448
H -1.348 1.100 -0.293 0.362 -0.849 -0.177
H -3.642 0.007 0.714 0.473 -1.386 -0.621
H -4.577 -2.586 0.539 -0.512 -0.358 0.064
H -2.623 -3.981 -0.661 0.216 -1.705 -0.481

# C=C(C)[C@@H](c1ccccc1)[C@H]1CO1

Energy above the relaxed shape: 8.467 eV

27
positions, forces
C 0.602 -1.934 2.063 -5.356 3.801 -5.381
C 0.012 -0.684 1.801 4.811 -4.573 1.372
C 0.450 0.418 2.656 -2.734 -1.071 4.850
C -0.691 -0.332 0.610 -6.505 0.687 -1.181
C 0.060 0.544 -0.462 -10.598 2.125 7.268
C 1.148 0.079 -0.818 7.630 -0.534 -5.808
C 1.761 0.873 -1.868 2.940 1.232 -0.442
C 1.213 2.111 -2.154 4.166 -0.587 -2.811
C 0.102 2.447 -1.474 0.463 12.508 -9.827
C -0.648 1.938 -0.692 -0.940 -10.737 6.177
C -1.599 -1.568 -0.123 6.832 3.215 -2.366
C -1.698 -1.678 -1.593 2.852 -1.744 6.496
O -0.594 -2.463 -0.854 -2.006 2.331 -0.936
H 0.483 -2.729 1.391 -0.599 -0.931 -0.947
H 1.239 -2.119 2.747 4.109 -0.654 5.219
H 0.694 1.268 2.191 1.495 3.004 -2.223
H -0.552 0.774 3.132 1.408 -0.398 -0.126
H 1.166 0.233 3.545 -1.135 -0.158 -1.765
H -1.662 0.296 1.218 2.233 -0.929 -2.216
H 1.667 -0.834 -0.674 -0.398 -0.886 0.994
H 2.838 0.688 -2.291 -2.358 -0.187 0.698
H 1.702 2.825 -2.973 -1.247 -1.718 2.097
H -0.548 3.574 -2.077 2.127 -2.517 1.724
H -1.597 2.008 -0.334 -2.102 0.815 0.868
H -2.065 -2.146 0.512 -2.990 -2.528 3.130
H -1.549 -0.868 -2.120 1.564 3.701 -2.866
H -2.338 -2.355 -1.865 -3.661 -3.269 -1.998